Bonds broken and formed (computed, gas phase, 298.15 K, bond dissociation enthalpies in kcal/mol, ±0.6 kcal/mol)

COC(=O)c1cnccc1C=O + hydrogen chloride, Cl -> COC(=O)c1c(C=O)ccnc1Cl + hydrogen, [H][H]; broken C-H in COC(=O)c1cnccc1C=O 108.2, Cl-H in hydrogen chloride, Cl 103.0; formed C-Cl in COC(=O)c1c(C=O)ccnc1Cl 89.8, H-H in hydrogen, [H][H] 104.1; ΔH 211.2 - 193.9 = 17.3 kcal/mol